# Computed conformers of COC(=O)/C=C/C=C\c1ccco1 (isolated molecules, atoms numbered as in the SMILES, hydrogens last, machine-learned potential, ±0.1 kcal/mol)

conformer,shape,relative energy (kcal/mol)
1,C1-O2-C3-O4 0°; O2-C3-C5-C6 180°; C5-C6-C7-C8 -180°; C7-C8-C9-C10 -180°,0.00
2,C1-O2-C3-O4 0°; O2-C3-C5-C6 0°; C5-C6-C7-C8 -179°; C7-C8-C9-C10 -180°,0.53
3,C1-O2-C3-O4 0°; O2-C3-C5-C6 178°; C5-C6-C7-C8 -173°; C7-C8-C9-C10 21°,0.90
4,C1-O2-C3-O4 0°; O2-C3-C5-C6 1°; C5-C6-C7-C8 171°; C7-C8-C9-C10 -23°,1.60